**Reaction thermochemistry (calculated, isolated molecules, 298.15 K, ±0.7 kcal/mol)**

reaction	type	ΔH (kcal/mol)	ΔG (kcal/mol)	log10 K
CSC(=O)CS + OO -> CS(=O)C(=O)CS + O	oxidation of the sulfur atom with hydrogen peroxide	-42.1	-40.3	29.5
CSC(=O)CS + C -> CS + CSC(C)=O	exchange of groups with methane	1.6	-0.9	0.7
CSC(=O)CS + ClCl -> CSC(=O)C(S)Cl + Cl	chlorination of a saturated carbon	-25.4	-24.5	18.0
CSC(=O)CS + ClCl -> O=C(CS)SCCl + Cl	chlorination of a saturated carbon	-23.3	-22.6	16.6
CSC(=O)CS + C -> CCS + CSC=O	exchange of groups with methane	8.0	6.1	-4.5
CSc1csc(C(F)(F)F)n1 + C -> CSc1csc(C)n1 + FC(F)F	exchange of groups with methane	-1.0	-3.5	2.6
CSc1csc(C(F)(F)F)n1 + O[N+](=O)[O-] -> CSc1nc(C(F)(F)F)sc1[N+](=O)[O-] + O	nitration of the aromatic ring with nitric acid	-24.1	-22.2	16.3
CSc1csc(C(F)(F)F)n1 + ClCl -> CSc1nc(C(F)(F)F)sc1Cl + Cl	chlorination of the aromatic ring	-24.3	-23.8	17.5
CSc1csc(C(F)(F)F)n1 + ClCl -> FC(F)(F)c1nc(SCCl)cs1 + Cl	chlorination of a saturated carbon	-26.5	-25.5	18.7
CSc1csc(C(F)(F)F)n1 + OO -> CS(=O)c1csc(C(F)(F)F)n1 + O	oxidation of the sulfur atom with hydrogen peroxide	-49.5	-47.9	35.1
COCCc1cccc(Cl)c1 + O[N+](=O)[O-] -> COCCc1cc(Cl)cc([N+](=O)[O-])c1 + O	nitration of the aromatic ring with nitric acid	-29.8	-28.0	20.5
COCCc1cccc(Cl)c1 + C -> CCOC + Cc1cccc(Cl)c1	exchange of groups with methane	2.6	-0.1	0.0
COCCc1cccc(Cl)c1 + C -> CCc1cccc(Cl)c1 + COC	exchange of groups with methane	5.7	4.1	-3.0
COCCc1cccc(Cl)c1 + ClCl -> COCC(Cl)c1cccc(Cl)c1 + Cl	chlorination of a saturated carbon	-28.6	-27.7	20.3
COCCc1cccc(Cl)c1 + O[N+](=O)[O-] -> COCCc1ccc([N+](=O)[O-])c(Cl)c1 + O	nitration of the aromatic ring with nitric acid	-23.9	-22.2	16.3
COCCc1cccc(Cl)c1 + ClCl -> COCCc1cccc(Cl)c1Cl + Cl	chlorination of the aromatic ring	-27.7	-26.6	19.5
COCCc1cccc(Cl)c1 + ClCl -> COCCc1cc(Cl)cc(Cl)c1 + Cl	chlorination of the aromatic ring	-29.0	-28.1	20.6
COCCc1cccc(Cl)c1 + ClCl -> ClCOCCc1cccc(Cl)c1 + Cl	chlorination of a saturated carbon	-32.3	-31.3	23.0
O=C1C=C(S)C(=O)O1 + Cl -> O=C1CC(S)(Cl)C(=O)O1	addition of hydrogen chloride to the C=C bond	-2.9	7.6	-5.6
O=C1C=C(S)C(=O)O1 + BrBr -> O=C1OC(=O)C(S)(Br)C1Br	addition of bromine to the C=C bond	-9.6	1.5	-1.1
O=C1C=C(S)C(=O)O1 + [H][H] -> O=C1CC(S)C(=O)O1	hydrogenation of the C=C bond	-22.1	-13.8	10.1
O=C1C=C(S)C(=O)O1 + Br -> O=C1CC(S)(Br)C(=O)O1	addition of hydrogen bromide to the C=C bond	-5.2	5.3	-3.9
O=C1C=C(S)C(=O)O1 + Br -> O=C1OC(=O)C(Br)C1S	addition of hydrogen bromide to the C=C bond	-3.6	6.8	-5.0
O=C1C=C(S)C(=O)O1 + O -> O=C1OC(=O)C(S)C1O	addition of water to the C=C bond	0.0	11.1	-8.2
O=C1C=C(S)C(=O)O1 + Cl -> O=C1OC(=O)C(Cl)C1S	addition of hydrogen chloride to the C=C bond	-0.9	9.4	-6.9
O=C1C=C(S)C(=O)O1 + O -> O=C1CC(O)(S)C(=O)O1	addition of water to the C=C bond	-4.9	6.2	-4.5
N#CC1CC(C=O)OC1=O + C -> C=O + CC1CC(C#N)C(=O)O1	exchange of groups with methane	4.6	3.7	-2.7
N#CC1CC(C=O)OC1=O + ClCl -> N#CC1C(=O)OC(C=O)C1Cl + Cl	chlorination of a saturated carbon	-25.3	-24.7	18.1
N#CC1CC(C=O)OC1=O + C#N -> N#CC1CC(C(O)C#N)OC1=O	addition of hydrogen cyanide to the carbonyl group	-15.9	-4.7	3.4
N#CC1CC(C=O)OC1=O + OO -> N#CC1CC(C(=O)O)OC1=O + O	oxidation of the C(=O)-H group with hydrogen peroxide	-87.9	-86.3	63.2
N#CC1CC(C=O)OC1=O + [H][H] -> N#CC1CC(CO)OC1=O	hydrogenation of the C=O bond	-22.8	-13.8	10.1
N#CC1CC(C=O)OC1=O + CO -> COC(O)C1CC(C#N)C(=O)O1	addition of methanol to the carbonyl group	-16.9	-3.6	2.6
N#CC1CC(C=O)OC1=O + O -> N#CC1CC(C(O)O)OC1=O	hydration of the carbonyl group	-13.0	-0.9	0.7
N#CC1CC(C=O)OC1=O + C -> C#N + CC1CC(C=O)OC1=O	exchange of groups with methane	2.1	1.6	-1.2
C#CC1CCC(=O)C(OC)C1 + C -> C#C + COC1CC(C)CCC1=O	exchange of groups with methane	6.2	6.4	-4.7
C#CC1CCC(=O)C(OC)C1 + [H][H] -> C#CC1CCC(O)C(OC)C1	hydrogenation of the C=O bond	-18.1	-9.0	6.6
C#CC1CCC(=O)C(OC)C1 + [H][H] -> C=CC1CCC(=O)C(OC)C1	hydrogenation of the C#C bond to C=C	-40.4	-31.6	23.2
C#CC1CCC(=O)C(OC)C1 + C#N -> C#CC1CCC(O)(C#N)C(OC)C1	addition of hydrogen cyanide to the carbonyl group	-15.1	-3.5	2.6
C#CC1CCC(=O)C(OC)C1 + O -> C#CC1CCC(O)(O)C(OC)C1	hydration of the carbonyl group	-9.8	2.5	-1.8
C#CC1CCC(=O)C(OC)C1 + ClCl -> C#CC1CCC(=O)C(OC)C1Cl + Cl	chlorination of a saturated carbon	-27.6	-26.7	19.6
C#CC1CCC(=O)C(OC)C1 + ClCl -> C#CC1CC(OC)C(=O)CC1Cl + Cl	chlorination of a saturated carbon	-29.3	-28.2	20.7
C#CC1CCC(=O)C(OC)C1 + CO -> C#CC1CCC(O)(OC)C(OC)C1	addition of methanol to the carbonyl group	-13.0	0.8	-0.6
C#CC(O)C(=O)OCC(F)(F)F + ClCl -> C#CC(O)C(=O)OC(Cl)C(F)(F)F + Cl	chlorination of a saturated carbon	-25.0	-24.1	17.7
C#CC(O)C(=O)OCC(F)(F)F -> C#CC(=O)C(=O)OCC(F)(F)F + [H][H]	loss of hydrogen from the alcohol	23.0	14.3	-10.4
C#CC(O)C(=O)OCC(F)(F)F + C -> C#CC(O)C(=O)OC + CC(F)(F)F	exchange of groups with methane	-2.4	-4.1	3.0
C#CC(O)C(=O)OCC(F)(F)F + C -> C#CC(O)C(=O)OCC + FC(F)F	exchange of groups with methane	2.7	1.0	-0.8
C#CC(O)C(=O)OCC(F)(F)F + ClCl -> C#CC(O)(Cl)C(=O)OCC(F)(F)F + Cl	chlorination of a saturated carbon	-27.4	-26.3	19.3
C#CC(O)C(=O)OCC(F)(F)F + O -> C#CC(O)C(=O)O + OCC(F)(F)F	hydrolysis of the C(=O)-O bond	1.3	-0.2	0.2
C#CC(O)C(=O)OCC(F)(F)F + [H][H] -> C=CC(O)C(=O)OCC(F)(F)F	hydrogenation of the C#C bond to C=C	-45.5	-36.2	26.6
CC(=O)OCN(C)C(=O)CC(C)(C)C + ClCl -> CC(=O)OCN(C)C(=O)CC(C)(C)CCl + Cl	chlorination of a saturated carbon	-28.9	-28.0	20.5
CC(=O)OCN(C)C(=O)CC(C)(C)C + O -> CC(C)(C)CC(=O)O + CNCOC(C)=O	hydrolysis of the C(=O)-N bond	1.9	-0.2	0.1
CC(=O)OCN(C)C(=O)CC(C)(C)C + O -> CC(=O)O + CN(CO)C(=O)CC(C)(C)C	hydrolysis of the C(=O)-O bond	1.7	0.0	0.0
CC(=O)OCN(C)C(=O)CC(C)(C)C + ClCl -> CC(=O)OCN(C)C(=O)C(Cl)C(C)(C)C + Cl	chlorination of a saturated carbon	-26.4	-25.2	18.5
CC(=O)OCN(C)C(=O)CC(C)(C)C + C -> CC + CN(COC=O)C(=O)CC(C)(C)C	exchange of groups with methane	10.7	9.9	-7.3